Conformers (calculated, gas phase, atoms numbered as in the SMILES, hydrogens last, from a machine-learned potential, ±0.4 kJ/mol)

N#Cc1ccc(CO[SiH2]c2ccccc2)cc1

| conformer | shape | energy above the lowest (kJ/mol) |
| --- | --- | --- |
| 1 | C5-C6-C7-O8 -126°; C6-C7-O8-Si9 85°; C7-O8-Si9-C10 -49°; O8-Si9-C10-C11 -66° | 0.00 |
| 2 | C5-C6-C7-O8 68°; C6-C7-O8-Si9 78°; C7-O8-Si9-C10 -63°; O8-Si9-C10-C11 -53° | 0.24 |
| 3 | C5-C6-C7-O8 -122°; C6-C7-O8-Si9 60°; C7-O8-Si9-C10 40°; O8-Si9-C10-C11 63° | 3.67 |
| 4 | C5-C6-C7-O8 8°; C6-C7-O8-Si9 -172°; C7-O8-Si9-C10 -57°; O8-Si9-C10-C11 109° | 5.86 |

N#Cc1ccc([SiH2]OCC=O)cc1

| conformer | shape | energy above the lowest (kJ/mol) |
| --- | --- | --- |
| 1 | C5-C6-Si7-O8 -74°; C6-Si7-O8-C9 -35°; Si7-O8-C9-C10 -46°; O8-C9-C10-O11 8° | 0.00 |
| 2 | C5-C6-Si7-O8 75°; C6-Si7-O8-C9 80°; Si7-O8-C9-C10 -12°; O8-C9-C10-O11 2° | 2.31 |
| 3 | C5-C6-Si7-O8 -62°; C6-Si7-O8-C9 128°; Si7-O8-C9-C10 -65°; O8-C9-C10-O11 6° | 2.49 |
| 4 | C5-C6-Si7-O8 -88°; C6-Si7-O8-C9 -109°; Si7-O8-C9-C10 45°; O8-C9-C10-O11 -7° | 2.60 |

N#Cc1ccc([SiH2]OCCl)cc1

| conformer | shape | energy above the lowest (kJ/mol) |
| --- | --- | --- |
| 1 | C5-C6-Si7-O8 -84°; C6-Si7-O8-C9 -41°; Si7-O8-C9-Cl10 -60° | 0.00 |
| 2 | C5-C6-Si7-O8 43°; C6-Si7-O8-C9 -117°; Si7-O8-C9-Cl10 77° | 3.52 |
| 3 | C5-C6-Si7-O8 -123°; C6-Si7-O8-C9 29°; Si7-O8-C9-Cl10 -104° | 6.92 |
| 4 | C5-C6-Si7-O8 -47°; C6-Si7-O8-C9 162°; Si7-O8-C9-Cl10 -79° | 7.00 |

N#Cc1ccc([SiH2]OCc2ccccc2)cc1

| conformer | shape | energy above the lowest (kJ/mol) |
| --- | --- | --- |
| 1 | C5-C6-Si7-O8 -66°; C6-Si7-O8-C9 -78°; Si7-O8-C9-C10 50°; O8-C9-C10-C11 66° | 0.00 |
| 2 | C5-C6-Si7-O8 -127°; C6-Si7-O8-C9 63°; Si7-O8-C9-C10 -79°; O8-C9-C10-C11 -66° | 0.69 |
| 3 | C5-C6-Si7-O8 -118°; C6-Si7-O8-C9 56°; Si7-O8-C9-C10 -83°; O8-C9-C10-C11 -59° | 0.69 |